Reaction thermochemistry, computed (isolated molecules, 298.15 K, ±2 to 5 kJ/mol)

reaction: type; ΔH (kJ/mol); Gibbs energy of reaction (kJ/mol)
CCOC1(C=NO)CCC(CNc2ccnc(C(C)=O)n2)C1 + methane, C = CCOC1(C=NO)CCC(C)C1 + CNc1ccnc(C(C)=O)n1: exchange of groups with methane; 25.5; 0.5
CCOC1(Cl)CS1 + water, O = CCOC1(O)CS1 + hydrogen chloride, Cl: exchange of chlorine for hydroxyl; -5.8; -4.0
CCOC1(N)CCCN1 + methane, C = ethane, CC + COC1(N)CCCN1: exchange of groups with methane; 23.4; 19.8
CCOC1(NC(=O)c2cccnn2)CC1 + hydrogen, [H][H] = CCOC(C)(C)NC(=O)c1cccnn1: opening of the three-membered ring with hydrogen; -166.4; -132.4
CCOC1(NCc2cccc(C=NO)c2B(O)O)CC(CC)C1 + nitric acid, O[N+](=O)[O-] = CCOC1(NCc2ccc([N+](=O)[O-])c(C=NO)c2B(O)O)CC(CC)C1 + water, O: nitration of the aromatic ring with nitric acid; -104.2; -94.6
CCOC1(NN)CCSC1 + hydrogen peroxide, OO = CCOC1(NN)CCS(=O)C1 + water, O: oxidation of the sulfur atom with hydrogen peroxide; -212.0; -206.0